Bond dissociation enthalpies, calculated (isolated molecules, 298.15 K, from a machine-learned potential, ±0.02 eV)

**O=C1CCCCC1C1CC1**

bond: radicals formed, bond dissociation enthalpy (eV)
C-H: O=C1CCCCC1C1[CH]C1 + [H], 4.713
C-H: O=C1CCCCC1[C]1CC1 + [H], 4.605
C-H: O=C1CC[CH]CC1C1CC1 + [H], 4.305
C-H: O=C1CCC[CH]C1C1CC1 + [H], 4.295
C-H: O=C1C[CH]CCC1C1CC1 + [H], 4.281
C-H: O=C1[CH]CCCC1C1CC1 + [H], 4.013
C-C: O=C1[CH]CCCC1 + [CH]1CC1, 3.896
C-H: O=C1CCCC[C]1C1CC1 + [H], 3.711

**O=C1CCCCC1Cc1ccccc1**

C-H: O=C1CCCCC1Cc1cc[c]cc1 + [H], 4.896
C-H: O=C1CCCCC1Cc1c[c]ccc1 + [H], 4.877
C-H: O=C1CCCCC1Cc1[c]cccc1 + [H], 4.871
C-C: [CH2]C1CCCCC1=O + [c]1ccccc1, 4.491
C-H: O=C1CCC[CH]C1Cc1ccccc1 + [H], 4.311
C-H: O=C1CC[CH]CC1Cc1ccccc1 + [H], 4.309
C-H: O=C1C[CH]CCC1Cc1ccccc1 + [H], 4.287
C-H: O=C1[CH]CCCC1Cc1ccccc1 + [H], 3.974
C-H: O=C1CCCCC1[CH]c1ccccc1 + [H], 3.848
C-H: O=C1CCCC[C]1Cc1ccccc1 + [H], 3.797
C-C: O=C1[CH]CCCC1 + [CH2]c1ccccc1, 3.023

**O=C1CCCCC1F**

C-F: O=C1[CH]CCCC1 + [F], 4.476
C-H: O=C1CC[CH]CC1F + [H], 4.328
C-H: O=C1CCC[CH]C1F + [H], 4.317
C-H: O=C1C[CH]CCC1F + [H], 4.296
C-H: O=C1[CH]CCCC1F + [H], 4.021
C-H: O=C1CCCC[C]1F + [H], 3.838

**O=CC1CC(C(=O)O)CCC1=O**

O-H: [O]C(=O)C1CCC(=O)C(C=O)C1 + [H], 4.766
C-O: O=[C]C1CCC(=O)C(C=O)C1 + [OH], 4.757
C-H: O=CC1[CH]C(C(=O)O)CCC1=O + [H], 4.332
C-H: O=CC1CC(C(=O)O)[CH]CC1=O + [H], 4.305
C-H: O=CC1C[C](C(=O)O)CCC1=O + [H], 4.000
C-C: O=CC1C[CH]CCC1=O + O=[C]O, 3.977
C-H: O=[C]C1CC(C(=O)O)CCC1=O + [H], 3.950
C-H: O=CC1CC(C(=O)O)C[CH]C1=O + [H], 3.934
C-H: O=C[C]1CC(C(=O)O)CCC1=O + [H], 3.706
C-C: [CH]=O + O=C1[CH]CC(C(=O)O)CC1, 3.190

**O=CC1CC(C2CC2)CCC1=O**

C-H: O=CC1CC(C2[CH]C2)CCC1=O + [H], 4.724
C-H: O=CC1CC([C]2CC2)CCC1=O + [H], 4.628
C-H: O=CC1[CH]C(C2CC2)CCC1=O + [H], 4.313
C-H: O=CC1CC(C2CC2)[CH]CC1=O + [H], 4.309
C-C: O=CC1C[CH]CCC1=O + [CH]1CC1, 4.282
C-H: O=CC1C[C](C2CC2)CCC1=O + [H], 4.180
C-H: O=CC1CC(C2CC2)C[CH]C1=O + [H], 3.936
C-H: O=[C]C1CC(C2CC2)CCC1=O + [H], 3.869
C-H: O=C[C]1CC(C2CC2)CCC1=O + [H], 3.683
C-C: [CH]=O + O=C1[CH]CC(C2CC2)CC1, 3.189

**O=CC1CC(CO)CCC1=O**

O-H: [O]CC1CCC(=O)C(C=O)C1 + [H], 4.549
C-H: O=CC1[CH]C(CO)CCC1=O + [H], 4.312
C-H: O=CC1CC(CO)[CH]CC1=O + [H], 4.279
C-H: O=CC1C[C](CO)CCC1=O + [H], 4.197
C-O: [CH2]C1CCC(=O)C(C=O)C1 + [OH], 4.106
C-H: O=CC1CC([CH]O)CCC1=O + [H], 4.086
C-H: O=[C]C1CC(CO)CCC1=O + [H], 3.933
C-H: O=CC1CC(CO)C[CH]C1=O + [H], 3.846
C-C: O=CC1C[CH]CCC1=O + [CH2]O, 3.745
C-H: O=C[C]1CC(CO)CCC1=O + [H], 3.699
C-C: [CH]=O + O=C1[CH]CC(CO)CC1, 3.196